# Molecules in contact (computed, isolated molecules, best geometry found, against the relaxed molecules far apart, from a machine-learned potential, ±0.004 eV)

| pair | energy gained on contact (eV) | closest contact |
| --- | --- | --- |
| C#CCC(C)=O with methane (C) | 0.064 | H···H 2.68 Å |